**Computed conformers of C1CC[C@H]2[C@H]3CCCC[C@H]3S[C@H]2CC1 (gas phase, atoms numbered as in the SMILES, hydrogens last, ±0.4 kJ/mol)**

conformer	shape	ΔE (kJ/mol)
1	C4 on C5 equatorial; S11 on C10 axial	0.0
2	differs in other angles	8.2
3	differs in other angles	15.4
4	differs in other angles	20.7
5	differs in other angles	26.3